**Enthalpies of isomers of C14H13F3O (computed, isolated molecules, 298.15 K, from a machine-learned potential, ±0.8 kcal/mol)**

{"isomer": "CC(C)c1c(C(F)(F)F)cc(O)c2ccccc12", "delta_h_relative_to_the_lowest_isomer_listed_kcal_per_mol": 0.0}
{"isomer": "CC(=O)C/C=C/C=C/c1ccc(C(F)(F)F)cc1", "delta_h_relative_to_the_lowest_isomer_listed_kcal_per_mol": 23.8}
{"isomer": "Cc1ccc(/C=C/C=C/C=C\\OC(F)(F)F)cc1", "delta_h_relative_to_the_lowest_isomer_listed_kcal_per_mol": 33.6}
{"isomer": "C=CC/C=C/[C@H](C=O)c1ccc(C(F)(F)F)cc1", "delta_h_relative_to_the_lowest_isomer_listed_kcal_per_mol": 40.4}